Distorted molecules, calculated positions (Å), displacements from the relaxed shape (Å), forces (meV/Å, ±9) and work on the way back, half of force times distance (meV). Atoms in the order of the SMILES, hydrogens last

CC/C=N/OC(=O)Cc1ccc(Cl)cc1:

C1: at (-2.137, -0.475, -2.281); moved by (-0.012, -0.037, -0.165); force (2465, 12, 7432); work (628)
C2: at (-2.930, -1.144, -1.041); moved by (0.002, 0.009, 0.003); force (1597, -784, -4463); work (9)
C3: at (-2.078, -1.524, 0.035); moved by (0.045, 0.151, -0.060); force (-921, -5396, 5742); work (600)
N4: at (-0.831, -1.529, 0.091); moved by (0.026, 0.017, -0.003); force (2877, 783, -1502); work (-46)
O5: at (-0.218, -2.258, 1.165); moved by (0.118, -0.142, -0.119); force (-3334, -836, 779); work (184)
C6: at (1.084, -2.084, 1.392); moved by (0.068, -0.111, -0.030); force (-293, 2076, 261); work (129)
O7: at (1.541, -2.432, 2.480); moved by (0.026, -0.021, 0.060); force (-449, 557, -2865); work (98)
C8: at (1.698, -1.259, 0.223); moved by (-0.079, -0.009, -0.115); force (5713, 1440, 7194); work (646)
C9: at (1.779, 0.304, 0.341); moved by (0.195, 0.059, -0.093); force (-4490, -1027, -90); work (464)
C10: at (1.165, 0.955, -0.781); moved by (-0.039, -0.033, -0.102); force (2546, 2037, 2730); work (222)
C11: at (1.155, 2.541, -0.545); moved by (0.105, 0.173, 0.055); force (-2294, -10004, -11415); work (1300)
C12: at (1.323, 3.005, 0.547); moved by (0.050, 0.002, -0.066); force (2081, 6676, 9993); work (271)
Cl13: at (1.127, 4.851, 0.521); moved by (0.045, 0.130, -0.202); force (312, -1329, 763); work (156)
C14: at (1.731, 2.309, 1.703); moved by (0.082, 0.026, -0.036); force (-777, 1844, 4793); work (94)
C15: at (1.794, 0.945, 1.683); moved by (-0.010, 0.039, 0.041); force (1027, 1224, -3567); work (54)
H16: at (-1.336, -1.099, -2.535); moved by (0.048, 0.004, 0.020); force (612, -1009, -1255); work (0)
H17: at (-1.617, 0.347, -1.687); moved by (-0.018, -0.070, 0.010); force (-552, -364, -1364); work (-11)
H18: at (-2.816, -0.121, -2.895); moved by (-0.032, -0.035, 0.012); force (-2666, 1452, -3516); work (4)
H19: at (-3.546, -0.423, -0.684); moved by (0.144, 0.062, -0.056); force (-2457, 1948, 892); work (141)
H20: at (-3.486, -1.987, -1.511); moved by (-0.002, 0.006, -0.039); force (181, 334, 1095); work (21)
H21: at (-2.547, -2.281, 1.032); moved by (0.073, -0.121, 0.101); force (743, 2403, -2827); work (261)
H22: at (1.519, -1.506, -0.721); moved by (0.054, 0.093, -0.079); force (-817, -1576, -3536); work (-44)
H23: at (2.776, -1.493, 0.633); moved by (-0.045, 0.014, 0.132); force (-1048, -14, -1908); work (102)
H24: at (0.952, 0.317, -1.707); moved by (-0.067, -0.168, -0.089); force (232, 1695, 1247); work (206)
H25: at (0.868, 3.067, -1.384); moved by (0.111, 0.123, 0.081); force (-489, 1201, -1420); work (11)
H26: at (1.785, 2.947, 2.969); moved by (-0.033, 0.150, 0.294); force (-142, -1968, -4417); work (795)
H27: at (2.074, 0.484, 2.568); moved by (-0.023, 0.144, 0.051); force (343, -1380, 1224); work (72)

Sum of the work: 6366 meV. Energy above the relaxed shape: 6771 meV

CO/C=C/C(=O)OCN:

C1: at (-0.311, -3.508, -0.238); moved by (0.016, 0.011, -0.036); force (-1230, -286, 3056); work (66)
O2: at (-1.551, -2.806, -0.277); moved by (0.014, 0.018, -0.037); force (-133, 1223, -246); work (-15)
C3: at (-1.498, -1.386, -0.174); moved by (-0.005, 0.105, -0.004); force (-1648, -8505, -553); work (441)
C4: at (-0.419, -0.823, 0.049); moved by (-0.031, -0.086, 0.115); force (6618, 7332, 449); work (392)
C5: at (-0.554, 0.742, 0.036); moved by (0.001, 0.021, 0.039); force (-661, -2221, -26); work (24)
O6: at (-1.668, 1.246, -0.077); moved by (-0.062, -0.073, -0.037); force (2731, 416, 379); work (107)
O7: at (0.715, 1.349, 0.129); moved by (0.078, 0.012, 0.022); force (-2866, -2151, -285); work (128)
C8: at (0.567, 2.717, 0.198); moved by (0.002, -0.072, 0.022); force (1195, 3245, -1770); work (135)
N9: at (1.863, 3.356, 0.250); moved by (0.001, 0.010, -0.047); force (-1952, 75, 6474); work (153)
H10: at (-0.580, -4.570, -0.254); moved by (-0.009, 0.003, 0.015); force (165, 362, -70); work (1)
H11: at (0.312, -3.259, -1.020); moved by (0.010, -0.033, 0.023); force (1274, 554, -1882); work (24)
H12: at (0.234, -3.281, 0.731); moved by (0.038, 0.035, -0.002); force (-574, -316, -969); work (15)
H13: at (-2.451, -1.087, -0.168); moved by (0.018, -0.058, 0.039); force (-3104, 1836, -181); work (85)
H14: at (0.647, -1.102, 0.018); moved by (0.036, 0.033, 0.042); force (-1099, -572, 153); work (26)
H15: at (0.149, 3.170, -0.736); moved by (0.070, 0.028, -0.007); force (-426, -887, 735); work (30)
H16: at (-0.018, 2.991, 1.055); moved by (0.028, -0.062, 0.020); force (-293, 197, 271); work (7)
H17: at (2.399, 3.128, -0.487); moved by (-0.043, 0.015, 0.008); force (2388, -1138, -2830); work (71)
H18: at (2.289, 3.048, 1.207); moved by (-0.035, 0.016, 0.070); force (-383, 835, -2705); work (81)

Sum of the work: 1773 meV. Energy above the relaxed shape: 1810 meV

CO[C@@](O)(CS)c1ccccc1:

C1: at (-0.852, 2.066, -0.924); moved by (0.135, -0.064, 0.025); force (-10434, -944, 596); work (667)
O2: at (-1.445, 0.739, -1.097); moved by (-0.096, -0.029, 0.034); force (3137, -977, 1337); work (114)
C3: at (-1.051, -0.096, 0.026); moved by (0.048, -0.043, 0.035); force (-2373, 50, 276); work (53)
O4: at (-1.837, 0.462, 1.154); moved by (-0.092, 0.036, 0.022); force (5183, -309, -130); work (245)
C5: at (-1.649, -1.643, -0.431); moved by (-0.015, -0.213, -0.022); force (230, 7908, -1982); work (822)
S6: at (-3.324, -1.331, -0.502); moved by (0.113, 0.132, 0.073); force (-3971, -406, -574); work (272)
C7: at (0.454, -0.151, 0.343); moved by (0.069, 0.005, 0.058); force (-2004, 0, -1106); work (101)
C8: at (0.876, -0.139, 1.683); moved by (0.011, 0.042, 0.092); force (-793, -1207, -1963); work (120)
C9: at (2.229, -0.394, 1.873); moved by (-0.001, -0.068, 0.043); force (-2085, 690, -8768); work (211)
C10: at (3.090, -0.409, 0.730); moved by (-0.028, 0.043, -0.040); force (-1407, -280, -1765); work (-49)
C11: at (2.645, -0.394, -0.705); moved by (0.005, 0.036, -0.168); force (-8773, 1537, 14640); work (1224)
C12: at (1.252, -0.338, -0.823); moved by (-0.028, -0.054, -0.046); force (2863, 572, 4767); work (165)
H13: at (-1.100, 2.420, -1.873); moved by (0.147, -0.216, 0.001); force (-589, 1506, -1288); work (207)
H14: at (0.065, 2.244, -0.805); moved by (-0.018, 0.012, -0.038); force (7591, 121, 1542); work (97)
H15: at (-1.537, 2.513, -0.082); moved by (-0.001, -0.059, 0.038); force (1739, -206, -1658); work (26)
H16: at (-2.715, 0.243, 1.036); moved by (-0.030, 0.009, 0.028); force (-2910, -949, -806); work (-28)
H17: at (-1.277, -1.673, -1.400); moved by (-0.115, 0.079, -0.067); force (1287, -1317, -1302); work (82)
H18: at (-1.441, -2.178, 0.356); moved by (-0.046, -0.034, -0.022); force (1344, -3751, 3492); work (6)
H19: at (-3.532, -0.465, -1.565); moved by (-0.036, 0.113, 0.011); force (861, -777, 835); work (55)
H20: at (0.059, -0.141, 2.413); moved by (-0.113, -0.065, 0.001); force (800, 340, 32); work (56)
H21: at (2.567, -0.294, 2.734); moved by (-0.029, 0.044, -0.113); force (3456, 292, 7542); work (470)
H22: at (4.133, -0.455, 0.894); moved by (-0.044, 0.107, -0.065); force (968, -129, 274); work (37)
H23: at (3.181, -0.551, -1.383); moved by (-0.144, -0.027, -0.016); force (8234, -1913, -9997); work (487)
H24: at (0.937, -0.227, -1.749); moved by (0.032, 0.024, 0.042); force (-2356, 149, -3990); work (120)

Sum of the work: 5560 meV. Energy above the relaxed shape: 5348 meV

C/C=C(\O)C[C@@H]1CO1:

C1: at (1.335, 0.731, -2.380); moved by (-0.023, -0.046, -0.026); force (5124, 6025, -243); work (194)
C2: at (0.298, 0.319, -1.664); moved by (0.134, 0.080, -0.030); force (-12149, -5279, 5429); work (1107)
C3: at (0.095, -0.339, -0.427); moved by (-0.124, 0.075, 0.042); force (8758, 2617, -4493); work (539)
O4: at (1.476, -0.607, 0.137); moved by (0.052, 0.051, 0.003); force (-1816, 1333, -4561); work (20)
C5: at (-0.953, -0.986, 0.217); moved by (0.032, -0.012, -0.010); force (-5281, 2712, 23); work (101)
C6: at (-1.190, -0.385, 1.588); moved by (-0.020, 0.104, -0.055); force (-2488, -5503, 2318); work (325)
C7: at (-0.521, 0.710, 2.094); moved by (0.063, -0.045, -0.040); force (-868, 2908, 4973); work (192)
O8: at (-0.025, -0.653, 2.446); moved by (-0.028, -0.138, -0.034); force (227, 2266, -286); work (155)
H9: at (1.450, 0.355, -3.363); moved by (-0.027, 0.054, -0.034); force (409, -572, -671); work (10)
H10: at (1.136, 1.944, -2.501); moved by (-0.123, 0.095, 0.030); force (838, -2606, -105); work (177)
H11: at (2.200, 0.670, -1.633); moved by (-0.064, 0.066, 0.146); force (-376, -72, -1795); work (121)
H12: at (-0.871, 0.245, -2.056); moved by (-0.059, -0.119, 0.026); force (2900, 894, -49); work (139)
H13: at (1.298, -0.831, 0.980); moved by (0.045, -0.018, -0.094); force (-519, -1225, 4771); work (225)
H14: at (-0.794, -2.019, 0.194); moved by (0.116, 0.046, -0.064); force (-252, -1627, 375); work (64)
H15: at (-1.929, -0.634, -0.353); moved by (-0.051, 0.091, -0.009); force (1660, -1267, 641); work (103)
H16: at (-2.027, -0.821, 2.343); moved by (0.026, 0.041, 0.195); force (1049, 1222, -2798); work (234)
H17: at (0.089, 1.321, 1.482); moved by (0.079, -0.033, 0.024); force (748, 333, -367); work (-20)
H18: at (-1.110, 1.374, 3.094); moved by (-0.069, 0.102, 0.127); force (2037, -2157, -3163); work (381)

Sum of the work: 4068 meV. Energy above the relaxed shape: 4270 meV

C=C[C@@H](CF)C[C@@H](O)C=C:

C1: at (-0.079, -1.360, 2.435); moved by (0.000, 0.000, 0.000); force (-6, -7, -3); work (0)
C2: at (-0.120, -1.589, 1.123); moved by (0.000, 0.000, 0.000); force (8, 17, -2); work (0)
C3: at (0.880, -1.051, 0.143); moved by (0.000, 0.000, 0.000); force (13, -25, -42); work (0)
C4: at (1.546, -2.178, -0.621); moved by (0.000, 0.000, 0.000); force (4, -15, -1); work (0)
F5: at (0.602, -2.870, -1.378); moved by (0.000, 0.000, 0.000); force (8, 12, 6); work (0)
C6: at (0.237, -0.057, -0.829); moved by (0.000, 0.000, 0.000); force (20, 0, 82); work (0)
C7: at (-0.249, 1.205, -0.141); moved by (0.000, 0.000, 0.000); force (864, -374, -92); work (0)
O8: at (0.904, 1.806, 0.457); moved by (0.000, 0.000, 0.000); force (50, -28, 61); work (0)
C9: at (-0.894, 2.153, -1.103); moved by (0.000, 0.000, 0.000); force (6438, -2815, 223); work (0)
C10: at (-2.059, 2.449, -0.836); moved by (0.088, -0.136, 0.142); force (-6703, 6675, -5468); work (1137)
H11: at (-0.824, -1.770, 3.101); moved by (0.000, 0.000, 0.000); force (-1, -2, 8); work (0)
H12: at (0.703, -0.752, 2.872); moved by (0.000, 0.000, 0.000); force (4, 7, 1); work (0)
H13: at (-0.918, -2.195, 0.707); moved by (0.000, 0.000, 0.000); force (-1, -5, -1); work (0)
H14: at (1.670, -0.532, 0.691); moved by (0.000, 0.000, 0.000); force (-3, -5, -1); work (0)
H15: at (2.294, -1.791, -1.314); moved by (0.000, 0.000, 0.000); force (-7, 2, 3); work (0)
H16: at (2.007, -2.896, 0.055); moved by (0.000, 0.000, 0.000); force (1, -7, 4); work (0)
H17: at (-0.605, -0.529, -1.338); moved by (0.000, 0.000, 0.000); force (-2, -8, -1); work (0)
H18: at (0.966, 0.227, -1.593); moved by (0.000, 0.000, 0.000); force (-1, -3, 3); work (0)
H19: at (-0.970, 0.937, 0.638); moved by (0.000, 0.000, 0.000); force (18, 16, -25); work (0)
H20: at (0.629, 2.639, 0.845); moved by (0.000, 0.000, 0.000); force (4, 2, 10); work (0)
H21: at (-0.272, 2.492, -1.925); moved by (0.000, 0.000, 0.000); force (-342, 127, 15); work (0)
H22: at (-2.585, 3.271, -1.689); moved by (0.000, 0.000, 0.000); force (1280, -2253, 2425); work (0)
H23: at (-2.770, 2.253, -0.157); moved by (0.000, 0.000, 0.000); force (-1643, -1310, 2795); work (0)

Sum of the work: 1137 meV. Energy above the relaxed shape: 1287 meV